# Vibrations of C=C/C=C(\CC(C)=O)C(=O)COC, C10H14O3, calculated (isolated molecules, harmonic)

Harmonic vibrations (cm^-1): 32, 43, 50, 66, 100, 125, 130, 152, 152, 181, 210, 250, 306, 328, 379, 392, 421, 436, 469, 522, 559, 648, 670, 709, 761, 845, 880, 923, 946, 960, 967, 988, 1013, 1021, 1043, 1087, 1149, 1190, 1194, 1206, 1228, 1228, 1290, 1325, 1332, 1345, 1375, 1394, 1407, 1452, 1465, 1474, 1479, 1486, 1493, 1509, 1520, 1638, 1689, 1711, 1776, 3008, 3026, 3042, 3061, 3078, 3092, 3107, 3115, 3149, 3150, 3166, 3179, 3188, 3248
Zero-point energy: 139.7 kcal/mol
Entropy at 298.15 K (vibrations below 60 cm^-1 counted as 60): 513.6 J/(mol K)
Rotational constants (GHz): 0.817, 0.664, 0.461